Geometry and vibrations (calculated, isolated molecules, Å, at the energy minimum):

F[C@H]1C[C@H](O[C@H]2COC[C@H]2Cl)CCN1, C9H15ClFNO2:

Vibrational wavenumbers, cm⁻¹: 13, 45, 72, 88, 108, 150, 166, 224, 258, 279, 288, 350, 384, 442, 478, 514, 546, 586, 645, 692, 700, 757, 778, 827, 848, 880, 910, 931, 943, 972, 988, 1011, 1028, 1075, 1078, 1099, 1124, 1137, 1144, 1159, 1182, 1193, 1216, 1228, 1234, 1269, 1272, 1284, 1289, 1328, 1332, 1346, 1356, 1360, 1370, 1384, 1407, 1411, 1440, 1453, 1478, 1498, 1517, 1517, 1524, 1529, 2994, 3002, 3008, 3008, 3054, 3056, 3064, 3101, 3104, 3112, 3113, 3119, 3121, 3142, 3567
Zero-point energy: 154.0 kcal/mol
Entropy at 298.15 K (vibrations below 60 cm^-1 counted as 60): 482.7 J/(mol K)
Rotational constants (GHz): 1.216, 0.312, 0.303

29
F[C@H]1C[C@H](O[C@H]2COC[C@H]2Cl)CCN1 C9H15ClFNO2
F 0.631 -0.170 3.202
C -0.698 -0.249 2.695
C -0.646 0.232 1.259
C 0.082 -0.773 0.374
O -0.017 -0.453 -1.007
C 0.718 0.655 -1.432
C 1.080 0.488 -2.903
O 1.281 1.798 -3.421
C 0.855 2.762 -2.464
C 0.014 2.020 -1.445
Cl -1.673 1.852 -1.997
C -0.525 -2.150 0.544
C -0.503 -2.558 2.007
N -1.215 -1.556 2.799
H -1.278 0.421 3.326
H -1.664 0.359 0.889
H -0.149 1.201 1.249
H 1.141 -0.802 0.657
H 1.626 0.769 -0.826
H 1.987 -0.096 -3.041
H 0.250 -0.001 -3.416
H 1.726 3.200 -1.965
H 0.301 3.548 -2.970
H -0.019 2.519 -0.482
H -1.555 -2.122 0.183
H 0.028 -2.869 -0.059
H 0.532 -2.679 2.342
H -1.010 -3.512 2.138
H -1.301 -1.834 3.765

F[C@H]1C[C@H](O[C@@H]2COC[C@H]2Cl)CCN1, C9H15ClFNO2:

Vibrational wavenumbers, cm⁻¹: 30, 45, 50, 87, 124, 153, 187, 202, 254, 285, 332, 373, 376, 407, 461, 509, 522, 552, 700, 712, 758, 777, 810, 830, 851, 883, 913, 936, 940, 955, 971, 978, 1033, 1047, 1076, 1089, 1112, 1126, 1138, 1144, 1157, 1184, 1220, 1227, 1236, 1255, 1268, 1278, 1288, 1326, 1339, 1345, 1359, 1360, 1370, 1382, 1404, 1410, 1431, 1451, 1478, 1498, 1506, 1515, 1517, 1524, 3005, 3012, 3022, 3052, 3058, 3062, 3075, 3100, 3106, 3107, 3112, 3117, 3129, 3137, 3566
Zero-point energy: 154.0 kcal/mol
Entropy at 298.15 K (vibrations below 60 cm^-1 counted as 60): 482.8 J/(mol K)
Rotational constants (GHz): 1.182, 0.303, 0.279

29
F[C@H]1C[C@H](O[C@@H]2COC[C@H]2Cl)CCN1 C9H15ClFNO2
F 0.527 2.704 -1.875
C 0.421 1.470 -2.576
C 0.836 0.380 -1.610
C -0.197 0.213 -0.503
O 0.110 -0.921 0.302
C 1.048 -0.660 1.328
C 1.592 -1.989 1.834
O 0.775 -2.388 2.935
C -0.235 -1.415 3.145
C 0.312 -0.130 2.560
Cl 1.484 0.640 3.668
C -1.572 0.000 -1.102
C -1.916 1.149 -2.036
N -0.886 1.262 -3.067
H 1.111 1.560 -3.411
H 1.816 0.628 -1.203
H 0.915 -0.560 -2.156
H -0.211 1.116 0.118
H 1.834 0.017 0.991
H 2.619 -1.887 2.186
H 1.543 -2.735 1.042
H -1.147 -1.685 2.604
H -0.442 -1.350 4.210
H -0.447 0.609 2.322
H -1.571 -0.941 -1.654
H -2.312 -0.074 -0.304
H -2.867 0.959 -2.530
H -2.017 2.074 -1.459
H -1.125 1.955 -3.761

F[C@H]1C[C@H](Oc2cccnn2)C[C@@H]2NCN[C@H]12, C11H15FN4O:

Vibrational wavenumbers, cm⁻¹: 40, 49, 56, 102, 120, 154, 191, 207, 234, 267, 324, 346, 386, 394, 432, 464, 507, 543, 560, 628, 639, 645, 680, 733, 754, 815, 827, 840, 854, 880, 901, 919, 938, 968, 979, 994, 1005, 1020, 1025, 1048, 1059, 1068, 1104, 1107, 1117, 1130, 1148, 1174, 1179, 1181, 1188, 1238, 1242, 1265, 1292, 1302, 1322, 1332, 1336, 1358, 1378, 1390, 1402, 1406, 1412, 1416, 1429, 1441, 1467, 1476, 1479, 1502, 1560, 1600, 1638, 2981, 3032, 3041, 3056, 3070, 3071, 3076, 3087, 3102, 3125, 3194, 3207, 3221, 3528, 3571
Zero-point energy: 167.2 kcal/mol
Entropy at 298.15 K (vibrations below 60 cm^-1 counted as 60): 494.9 J/(mol K)
Rotational constants (GHz): 1.198, 0.244, 0.219

32
F[C@H]1C[C@H](Oc2cccnn2)C[C@@H]2NCN[C@H]12 C11H15FN4O
F -1.901 -0.893 -1.920
C -1.910 0.234 -1.091
C -1.189 -0.113 0.193
C 0.284 -0.358 -0.078
O 0.990 -0.602 1.155
C 0.913 -1.828 1.696
C 1.610 -2.023 2.901
C 1.538 -3.274 3.447
C 0.784 -4.238 2.761
N 0.151 -3.996 1.629
N 0.214 -2.768 1.089
C 0.918 0.881 -0.673
C 0.248 1.292 -1.988
N 0.530 2.674 -2.382
C -0.303 3.489 -1.494
N -1.492 2.665 -1.236
C -1.272 1.362 -1.881
H -2.955 0.470 -0.891
H -1.290 0.726 0.883
H -1.649 -0.996 0.633
H 0.405 -1.224 -0.728
H 2.163 -1.208 3.344
H 2.039 -3.520 4.372
H 0.685 -5.247 3.136
H 1.983 0.710 -0.843
H 0.825 1.688 0.057
H 0.542 0.610 -2.785
H 1.511 2.898 -2.275
H -0.566 4.430 -1.976
H 0.192 3.719 -0.544
H -2.312 3.107 -1.619
H -1.687 1.329 -2.892